# Calculated heats of reaction (isolated molecules, 298.15 K, ±3 kJ/mol)

reaction: type; reaction enthalpy (kJ/mol)
OB(O)c1ccncn1 + nitric acid (O[N+](=O)[O-]) → O=[N+]([O-])c1cncnc1B(O)O + water (O): nitration of the aromatic ring with nitric acid; -89.8
OB(O)c1ccncn1 + chlorine (ClCl) → OB(O)c1ncncc1Cl + hydrogen chloride (Cl): chlorination of the aromatic ring; -107.0
OB(O)c1ccncn1 + chlorine (ClCl) → OB(O)c1cc(Cl)ncn1 + hydrogen chloride (Cl): chlorination of the aromatic ring; -128.4
OB(O)c1ccncn1 + nitric acid (O[N+](=O)[O-]) → O=[N+]([O-])c1cc(B(O)O)ncn1 + water (O): nitration of the aromatic ring with nitric acid; -109.6
OB(O)c1ncccn1 + chlorine (ClCl) → OB(O)c1ncc(Cl)cn1 + hydrogen chloride (Cl): chlorination of the aromatic ring; -114.4
OB(O)c1ncccn1 + chlorine (ClCl) → OB(O)c1nccc(Cl)n1 + hydrogen chloride (Cl): chlorination of the aromatic ring; -127.7
OB(O)c1ncccn1 + nitric acid (O[N+](=O)[O-]) → O=[N+]([O-])c1ccnc(B(O)O)n1 + water (O): nitration of the aromatic ring with nitric acid; -109.0
OB(O)c1ncccn1 + nitric acid (O[N+](=O)[O-]) → O=[N+]([O-])c1cnc(B(O)O)nc1 + water (O): nitration of the aromatic ring with nitric acid; -105.3
OCCc1ncccn1 → C=Cc1ncccn1 + water (O): loss of water; 38.3
OCCc1ncccn1 + nitric acid (O[N+](=O)[O-]) → O=[N+]([O-])c1cnc(CCO)nc1 + water (O): nitration of the aromatic ring with nitric acid; -108.1
OCCc1ncccn1 + methane (C) → CCc1ncccn1 + methanol (CO): exchange of groups with methane; 33.6
OCCc1ncccn1 + chlorine (ClCl) → OCCc1nccc(Cl)n1 + hydrogen chloride (Cl): chlorination of the aromatic ring; -128.6
OCCc1ncccn1 + chlorine (ClCl) → OC(Cl)Cc1ncccn1 + hydrogen chloride (Cl): chlorination of a saturated carbon; -146.4
OCCc1ncccn1 + chlorine (ClCl) → OCCc1ncc(Cl)cn1 + hydrogen chloride (Cl): chlorination of the aromatic ring; -113.6
OCCc1ncccn1 → O=CCc1ncccn1 + hydrogen ([H][H]): loss of hydrogen from the alcohol; 85.2
OCCc1ncccn1 + nitric acid (O[N+](=O)[O-]) → O=[N+]([O-])c1ccnc(CCO)n1 + water (O): nitration of the aromatic ring with nitric acid; -112.2
OCc1ccnc(S)n1 + chlorine (ClCl) → OC(Cl)c1ccnc(S)n1 + hydrogen chloride (Cl): chlorination of a saturated carbon; -135.1
OCc1ccnc(S)n1 → O=Cc1ccnc(S)n1 + hydrogen ([H][H]): loss of hydrogen from the alcohol; 81.7
OCc1ccnc(S)n1 + chlorine (ClCl) → OCc1nc(S)ncc1Cl + hydrogen chloride (Cl): chlorination of the aromatic ring; -114.9
OCc1ccnc(S)n1 + chlorine (ClCl) → OCc1cc(Cl)nc(S)n1 + hydrogen chloride (Cl): chlorination of the aromatic ring; -126.5
OCc1ccnc(S)n1 + nitric acid (O[N+](=O)[O-]) → O=[N+]([O-])c1cc(CO)nc(S)n1 + water (O): nitration of the aromatic ring with nitric acid; -108.1
OCc1ccnc(S)n1 + nitric acid (O[N+](=O)[O-]) → O=[N+]([O-])c1cnc(S)nc1CO + water (O): nitration of the aromatic ring with nitric acid; -104.2
OCc1ncccn1 → O=Cc1ncccn1 + hydrogen ([H][H]): loss of hydrogen from the alcohol; 95.1
OCc1ncccn1 + chlorine (ClCl) → OC(Cl)c1ncccn1 + hydrogen chloride (Cl): chlorination of a saturated carbon; -134.1
OCc1ncccn1 + nitric acid (O[N+](=O)[O-]) → O=[N+]([O-])c1ccnc(CO)n1 + water (O): nitration of the aromatic ring with nitric acid; -108.7
OCc1ncccn1 + chlorine (ClCl) → OCc1ncc(Cl)cn1 + hydrogen chloride (Cl): chlorination of the aromatic ring; -113.0
OCc1ncccn1 + methane (C) → methanol (CO) + Cc1ncccn1: exchange of groups with methane; 26.0
OCc1ncccn1 + chlorine (ClCl) → OCc1nccc(Cl)n1 + hydrogen chloride (Cl): chlorination of the aromatic ring; -127.8
OCc1ncccn1 + nitric acid (O[N+](=O)[O-]) → O=[N+]([O-])c1cnc(CO)nc1 + water (O): nitration of the aromatic ring with nitric acid; -106.9
Oc1ccnc(S)n1 + chlorine (ClCl) → Oc1cc(Cl)nc(S)n1 + hydrogen chloride (Cl): chlorination of the aromatic ring; -126.1
Oc1ccnc(S)n1 + nitric acid (O[N+](=O)[O-]) → O=[N+]([O-])c1cnc(S)nc1O + water (O): nitration of the aromatic ring with nitric acid; -109.9
Oc1ccnc(S)n1 + chlorine (ClCl) → Oc1nc(S)ncc1Cl + hydrogen chloride (Cl): chlorination of the aromatic ring; -106.2
Oc1ccnc(S)n1 + nitric acid (O[N+](=O)[O-]) → O=[N+]([O-])c1cc(O)nc(S)n1 + water (O): nitration of the aromatic ring with nitric acid; -108.5